Calculated proton affinities (isolated molecules, 298.15 K, ±1.9 kJ/mol):

OB(O)C=CB(O)O:

ion formed          atom  proton affinity (kJ/mol)
OB(O)C=CB(O)[OH2+]  O     839

OB(O)C=CC(F)F:

ion formed          atom  proton affinity (kJ/mol)
OB([OH2+])C=CC(F)F  O     743

OB(O)C=CC1CCC1:

ion formed           atom  proton affinity (kJ/mol)
OB([OH2+])C=CC1CCC1  O     776

OB(O)C=CC1CO1:

ion formed          atom  proton affinity (kJ/mol)
OB([OH2+])C=CC1CO1  O     756

OB(O)C=CCF:

ion formed       atom  proton affinity (kJ/mol)
OB([OH2+])C=CCF  O     800

OB(O)C=CS:

ion formed      atom  proton affinity (kJ/mol)
OB(O)C=C[SH2+]  S     794
OB([OH2+])C=CS  O     790